Relaxed molecules, calculated positions (Å). Atoms in no particular order

Positions:
H1 0.924 2.816 0.864
C2 -2.875 -2.088 2.564
C3 1.377 1.584 -1.607
H4 -1.110 -1.627 -1.268
H5 2.955 -1.383 0.995
S6 0.072 0.647 -2.499
H7 -2.884 0.024 0.664
H8 -3.512 -2.891 2.189
H9 -3.386 -1.492 -0.043
C10 -1.912 -1.678 1.482
C11 2.577 -1.663 0.010
C12 1.926 0.774 -0.448
C13 -1.081 0.461 -1.189
C14 2.650 -0.479 -0.911
O15 3.269 -0.495 -1.951
H16 1.138 0.505 0.258
H17 1.534 -1.951 0.150
H18 0.290 4.397 0.154
H19 3.156 -2.488 -0.390
O20 -0.729 -1.927 1.546
C21 0.680 3.403 -0.010
C22 -1.517 -0.738 -0.799
H23 -3.528 -1.258 2.834
H24 -2.329 -2.438 3.434
H25 -1.440 1.369 -0.715
C26 -2.509 -0.935 0.297
H27 0.592 3.563 -2.093
H28 2.153 1.672 -2.369
C29 0.860 2.941 -1.248
H30 2.659 1.375 0.102

Bonds of each atom but hydrogen, with their lengths:
C2: H8 1.091, C10 1.505, H23 1.090, H24 1.085
C3: S6 1.838, C12 1.517, H28 1.091, C29 1.496
S6: C3 1.838, C13 1.755
C10: C2 1.505, O20 1.211, C26 1.521
C11: H5 1.092, C14 1.502, H17 1.091, H19 1.084
C12: C3 1.517, C14 1.519, H16 1.092, H30 1.096
C13: S6 1.755, C22 1.334, H25 1.085
C14: C11 1.502, C12 1.519, O15 1.210
O15: C14 1.210
O20: C10 1.211
C21: H1 1.081, H18 1.080, C29 1.334
C22: H4 1.084, C13 1.334, C26 1.491
C26: H7 1.093, H9 1.093, C10 1.521, C22 1.491
C29: C3 1.496, C21 1.334, H27 1.083

Double bonds: C10=O20, C13=C22, C14=O15, C21=C29

SMILES: C=C[C@@H](CC(C)=O)S/C=C/CC(C)=O

Atoms in the order of the SMILES: C21, C29, C3, C12, C14, C11, O15, S6, C13, C22, C26, C10, C2, O20

---

Positions:
H1 -2.512 1.057 -3.650
C2 -1.642 0.236 -1.879
H3 2.056 -2.777 2.694
C4 0.310 1.388 -1.027
C5 -0.342 -1.333 2.913
C6 0.751 -1.286 1.895
C7 0.600 -0.884 0.628
C8 -0.623 0.365 -0.945
O9 -1.577 -0.963 2.541
H10 1.076 1.493 -0.273
H11 2.395 -1.154 3.252
H12 1.427 -0.849 -0.069
H13 2.846 -1.627 1.602
C14 -1.722 1.151 -2.919
H15 0.943 3.094 -2.154
O16 -0.617 -0.553 0.090
H17 -1.573 -0.720 1.605
H18 -0.853 2.886 -3.840
O19 -0.121 -1.687 4.042
C20 -0.788 2.178 -3.028
C21 2.095 -1.734 2.382
C22 0.223 2.292 -2.082
H23 -2.352 -0.573 -1.779

Bonds of each atom but hydrogen, with their lengths:
C2: C8 1.388, C14 1.388, H23 1.081
C4: C8 1.387, H10 1.080, C22 1.392
C5: C6 1.494, O9 1.342, O19 1.204
C6: C5 1.494, C7 1.338, C21 1.498
C7: C6 1.338, H12 1.082, O16 1.371
C8: C2 1.388, C4 1.387, O16 1.383
O9: C5 1.342, H17 0.967
C14: H1 1.080, C2 1.388, C20 1.392
O16: C7 1.371, C8 1.383
O19: C5 1.204
C20: C14 1.392, H18 1.079, C22 1.389
C21: H3 1.089, C6 1.498, H11 1.088, H13 1.088
C22: C4 1.392, H15 1.080, C20 1.389

Double bonds: C5=O19, C6=C7
Aromatic bonds: C2:C8, C2:C14, C4:C8, C4:C22, C14:C20, C20:C22

SMILES: C/C(=C/Oc1ccccc1)C(=O)O

Atoms in the order of the SMILES: C21, C6, C7, O16, C8, C2, C14, C20, C22, C4, C5, O19, O9